Computed tautomeric equilibria (isolated molecules, 298.15 K, ±0.3 to 0.7 kcal/mol)

tautomer A	tautomer B	ΔH (A to B) (kcal/mol)	ΔG (A to B) (kcal/mol)
OC1=CC(CCl)CO1	O=C1CC(CCl)CO1	-22.3	-22.0
OC1=CC(CF)CO1	O=C1CC(CF)CO1	-22.6	-22.3
OCC1C=C(O)OC1	O=C1CC(CO)CO1	-22.6	-22.6
OC1=CC(F)CO1	O=C1CC(F)CO1	-20.1	-20.0
OC1=CC(O)CO1	O=C1CC(O)CO1	-20.5	-20.3
OC1=CC(S)CO1	O=C1CC(S)CO1	-21.9	-21.6
OC1=CC(c2ccc(C(F)(F)F)cc2)CO1	O=C1CC(c2ccc(C(F)(F)F)cc2)CO1	-22.6	-22.3
OC1=CC(c2ccc(Cl)cc2)CO1	O=C1CC(c2ccc(Cl)cc2)CO1	-23.0	-22.7